**Conformers (computed, gas phase, atoms numbered as in the SMILES, hydrogens last, from a machine-learned potential, ±0.1 kcal/mol)**

COC[SiH2]OCC(C)(C)C

{"conformer": "1", "shape": "C1-O2-C3-Si4 179°; O2-C3-Si4-O5 -66°; C3-Si4-O5-C6 65°; Si4-O5-C6-C7 -133°; O5-C6-C7-C8 179°", "energy_above_the_lowest_kcal_per_mol": 0.00}
{"conformer": "2", "shape": "C1-O2-C3-Si4 -180°; O2-C3-Si4-O5 -180°; C3-Si4-O5-C6 -180°; Si4-O5-C6-C7 180°; O5-C6-C7-C8 -60°", "energy_above_the_lowest_kcal_per_mol": 0.98}
{"conformer": "3", "shape": "C1-O2-C3-Si4 179°; O2-C3-Si4-O5 -56°; C3-Si4-O5-C6 -45°; Si4-O5-C6-C7 -168°; O5-C6-C7-C8 62°", "energy_above_the_lowest_kcal_per_mol": 1.14}
{"conformer": "4", "shape": "C1-O2-C3-Si4 -178°; O2-C3-Si4-O5 70°; C3-Si4-O5-C6 -173°; Si4-O5-C6-C7 180°; O5-C6-C7-C8 -180°", "energy_above_the_lowest_kcal_per_mol": 1.29}
{"conformer": "5", "shape": "C1-O2-C3-Si4 -176°; O2-C3-Si4-O5 -178°; C3-Si4-O5-C6 73°; Si4-O5-C6-C7 -171°; O5-C6-C7-C8 62°", "energy_above_the_lowest_kcal_per_mol": 1.45}

COC[SiH2]OCCC(=O)O

{"conformer": "1", "shape": "C1-O2-C3-Si4 168°; O2-C3-Si4-O5 -72°; C3-Si4-O5-C6 56°; Si4-O5-C6-C7 -145°; O5-C6-C7-C8 68°", "energy_above_the_lowest_kcal_per_mol": 0.00}
{"conformer": "2", "shape": "C1-O2-C3-Si4 180°; O2-C3-Si4-O5 61°; C3-Si4-O5-C6 -69°; Si4-O5-C6-C7 -159°; O5-C6-C7-C8 -179°", "energy_above_the_lowest_kcal_per_mol": 1.56}
{"conformer": "3", "shape": "C1-O2-C3-Si4 179°; O2-C3-Si4-O5 174°; C3-Si4-O5-C6 172°; Si4-O5-C6-C7 -167°; O5-C6-C7-C8 68°", "energy_above_the_lowest_kcal_per_mol": 1.86}
{"conformer": "4", "shape": "C1-O2-C3-Si4 177°; O2-C3-Si4-O5 60°; C3-Si4-O5-C6 -72°; Si4-O5-C6-C7 177°; O5-C6-C7-C8 64°; hydrogen bond O10-H···O5 1.83 Å", "energy_above_the_lowest_kcal_per_mol": 2.39}

COC[SiH2]OCN

{"conformer": "1", "shape": "C1-O2-C3-Si4 -180°; O2-C3-Si4-O5 -62°; C3-Si4-O5-C6 70°; Si4-O5-C6-N7 163°; O5-C6-N7-H17 60°", "energy_above_the_lowest_kcal_per_mol": 0.00}
{"conformer": "2", "shape": "C1-O2-C3-Si4 -64°; O2-C3-Si4-O5 -41°; C3-Si4-O5-C6 -45°; Si4-O5-C6-N7 99°; O5-C6-N7-H17 61°; hydrogen bond N7-H···O2 2.24 Å", "energy_above_the_lowest_kcal_per_mol": 0.79}
{"conformer": "3", "shape": "C1-O2-C3-Si4 179°; O2-C3-Si4-O5 -180°; C3-Si4-O5-C6 180°; Si4-O5-C6-N7 -180°; O5-C6-N7-H17 -60°", "energy_above_the_lowest_kcal_per_mol": 0.87}
{"conformer": "4", "shape": "C1-O2-C3-Si4 -180°; O2-C3-Si4-O5 55°; C3-Si4-O5-C6 44°; Si4-O5-C6-N7 178°; O5-C6-N7-H17 59°", "energy_above_the_lowest_kcal_per_mol": 0.93}
{"conformer": "5", "shape": "C1-O2-C3-Si4 -85°; O2-C3-Si4-O5 66°; C3-Si4-O5-C6 -176°; Si4-O5-C6-N7 -179°; O5-C6-N7-H17 60°", "energy_above_the_lowest_kcal_per_mol": 2.32}

COC[SiH2]OCOC(F)(F)F

{"conformer": "1", "shape": "C1-O2-C3-Si4 178°; O2-C3-Si4-O5 51°; C3-Si4-O5-C6 29°; Si4-O5-C6-O7 55°; O5-C6-O7-C8 88°", "energy_above_the_lowest_kcal_per_mol": 0.00}
{"conformer": "2", "shape": "C1-O2-C3-Si4 177°; O2-C3-Si4-O5 60°; C3-Si4-O5-C6 -70°; Si4-O5-C6-O7 -78°; O5-C6-O7-C8 -87°", "energy_above_the_lowest_kcal_per_mol": 0.38}
{"conformer": "3", "shape": "C1-O2-C3-Si4 171°; O2-C3-Si4-O5 -67°; C3-Si4-O5-C6 44°; Si4-O5-C6-O7 -85°; O5-C6-O7-C8 177°", "energy_above_the_lowest_kcal_per_mol": 0.74}
{"conformer": "4", "shape": "C1-O2-C3-Si4 -180°; O2-C3-Si4-O5 59°; C3-Si4-O5-C6 -66°; Si4-O5-C6-O7 -171°; O5-C6-O7-C8 -91°", "energy_above_the_lowest_kcal_per_mol": 1.23}
{"conformer": "5", "shape": "C1-O2-C3-Si4 178°; O2-C3-Si4-O5 -177°; C3-Si4-O5-C6 -156°; Si4-O5-C6-O7 -62°; O5-C6-O7-C8 172°", "energy_above_the_lowest_kcal_per_mol": 2.09}

COC[SiH2]OCc1ccc(F)cc1

{"conformer": "1", "shape": "C1-O2-C3-Si4 -173°; O2-C3-Si4-O5 72°; C3-Si4-O5-C6 -50°; Si4-O5-C6-C7 90°; O5-C6-C7-C8 37°", "energy_above_the_lowest_kcal_per_mol": 0.00}
{"conformer": "2", "shape": "C1-O2-C3-Si4 -175°; O2-C3-Si4-O5 63°; C3-Si4-O5-C6 68°; Si4-O5-C6-C7 -74°; O5-C6-C7-C8 -43°", "energy_above_the_lowest_kcal_per_mol": 0.27}
{"conformer": "3", "shape": "C1-O2-C3-Si4 -179°; O2-C3-Si4-O5 -67°; C3-Si4-O5-C6 67°; Si4-O5-C6-C7 -122°; O5-C6-C7-C8 -91°", "energy_above_the_lowest_kcal_per_mol": 0.69}
{"conformer": "4", "shape": "C1-O2-C3-Si4 179°; O2-C3-Si4-O5 -63°; C3-Si4-O5-C6 67°; Si4-O5-C6-C7 166°; O5-C6-C7-C8 173°", "energy_above_the_lowest_kcal_per_mol": 1.11}
{"conformer": "5", "shape": "C1-O2-C3-Si4 -180°; O2-C3-Si4-O5 -175°; C3-Si4-O5-C6 -166°; Si4-O5-C6-C7 -58°; O5-C6-C7-C8 -66°", "energy_above_the_lowest_kcal_per_mol": 1.66}

COC[SiH2]OCc1ccc(N)cc1

{"conformer": "1", "shape": "C1-O2-C3-Si4 -178°; O2-C3-Si4-O5 56°; C3-Si4-O5-C6 73°; Si4-O5-C6-C7 -57°; O5-C6-C7-C8 -61°", "energy_above_the_lowest_kcal_per_mol": 0.00}
{"conformer": "2", "shape": "C1-O2-C3-Si4 -177°; O2-C3-Si4-O5 -168°; C3-Si4-O5-C6 -79°; Si4-O5-C6-C7 56°; O5-C6-C7-C8 69°", "energy_above_the_lowest_kcal_per_mol": 0.36}
{"conformer": "3", "shape": "C1-O2-C3-Si4 180°; O2-C3-Si4-O5 64°; C3-Si4-O5-C6 -63°; Si4-O5-C6-C7 -62°; O5-C6-C7-C8 -77°", "energy_above_the_lowest_kcal_per_mol": 0.61}
{"conformer": "4", "shape": "C1-O2-C3-Si4 180°; O2-C3-Si4-O5 -65°; C3-Si4-O5-C6 63°; Si4-O5-C6-C7 61°; O5-C6-C7-C8 76°", "energy_above_the_lowest_kcal_per_mol": 0.69}
{"conformer": "5", "shape": "C1-O2-C3-Si4 179°; O2-C3-Si4-O5 63°; C3-Si4-O5-C6 -69°; Si4-O5-C6-C7 -167°; O5-C6-C7-C8 -132°", "energy_above_the_lowest_kcal_per_mol": 1.85}